Calculated positions (Å), relaxed molecules. Atoms in the order of the SMILES, hydrogens last

C=COCC(=C)C(F)F

Angles: C1–C2–O3 127°, C2–O3–C4 116°, O3–C4–C5 108°, C4–C5–C6 123°, C4–C5–C7 115°, C6–C5–C7 122°, C5–C7–F8 111°, C5–C7–F9 109°, F8–C7–F9 107°

C1: at (0.870, 2.629, -1.063)
C2: at (-0.018, 1.747, -1.522)
O3: at (-0.303, 0.522, -1.014)
C4: at (0.424, 0.156, 0.151)
C5: at (-0.058, -1.194, 0.577)
C6: at (0.752, -2.236, 0.738)
C7: at (-1.534, -1.293, 0.824)
F8: at (-1.878, -2.518, 1.287)
F9: at (-1.892, -0.386, 1.779)
H10: at (1.488, 2.461, -0.196)
H11: at (0.976, 3.565, -1.588)
H12: at (-0.625, 1.941, -2.394)
H13: at (0.241, 0.896, 0.936)
H14: at (1.494, 0.127, -0.064)
H15: at (1.811, -2.144, 0.543)
H16: at (0.376, -3.191, 1.071)
H17: at (-2.126, -1.083, -0.064)

COC(=O)[C@@H]1C(=O)OC[C@H]1[Si](C)(C)C

Angles: C1–O2–C3 114°, O2–C3–O4 124°, O2–C3–C5 111°, O4–C3–C5 124°, C3–C5–C6 110°, C3–C5–C10 114°, C6–C5–C10 103°, C5–C6–O7 128°, C5–C6–O8 109°, O7–C6–O8 123°, C6–O8–C9 110°, O8–C9–C10 106°, C5–C10–C9 101°, C5–C10–Si11 116°, C9–C10–Si11 116°, C10–Si11–C12 110°, C10–Si11–C13 108°, C10–Si11–C14 108°, C12–Si11–C13 110°, C12–Si11–C14 110°, C13–Si11–C14 111°

C1: at (2.233, -1.964, -2.857)
O2: at (1.165, -1.921, -1.900)
C3: at (0.535, -0.747, -1.830)
O4: at (0.851, 0.234, -2.453)
C5: at (-0.630, -0.809, -0.875)
C6: at (-1.925, -1.100, -1.638)
O7: at (-2.073, -1.829, -2.573)
O8: at (-2.930, -0.391, -1.084)
C9: at (-2.445, 0.383, 0.030)
C10: at (-0.937, 0.508, -0.168)
Si11: at (0.082, 0.862, 1.378)
C12: at (-0.206, -0.488, 2.638)
C13: at (-0.460, 2.508, 2.070)
C14: at (1.881, 0.899, 0.889)
H15: at (2.631, -2.970, -2.802)
H16: at (1.850, -1.754, -3.851)
H17: at (2.995, -1.232, -2.602)
H18: at (-0.480, -1.643, -0.185)
H19: at (-2.965, 1.337, 0.013)
H20: at (-2.709, -0.153, 0.943)
H21: at (-0.749, 1.303, -0.895)
H22: at (0.089, -1.467, 2.257)
H23: at (0.390, -0.295, 3.532)
H24: at (-1.250, -0.549, 2.947)
H25: at (-0.309, 3.309, 1.346)
H26: at (-1.517, 2.497, 2.341)
H27: at (0.106, 2.760, 2.969)
H28: at (2.213, -0.077, 0.527)
H29: at (2.507, 1.165, 1.742)
H30: at (2.059, 1.625, 0.095)

CC(=O)[C@H]1C=C[C@H](C=O)C=C1

Angles: C1–C2–O3 123°, C1–C2–C4 117°, O3–C2–C4 121°, C2–C4–C5 111°, C2–C4–C11 109°, C5–C4–C11 112°, C4–C5–C6 124°, C5–C6–C7 124°, C6–C7–C8 109°, C6–C7–C10 112°, C8–C7–C10 108°, C7–C8–O9 124°, C7–C10–C11 124°, C4–C11–C10 124°

C1: at (2.308, 1.374, -0.043)
C2: at (1.914, 0.535, -1.229)
O3: at (2.544, 0.533, -2.262)
C4: at (0.646, -0.320, -1.087)
C5: at (0.677, -1.144, 0.165)
C6: at (-0.251, -1.087, 1.119)
C7: at (-1.477, -0.225, 1.038)
C8: at (-2.704, -1.124, 0.982)
O9: at (-3.608, -1.090, 1.777)
C10: at (-1.480, 0.646, -0.186)
C11: at (-0.553, 0.583, -1.141)
H12: at (3.082, 2.076, -0.334)
H13: at (1.441, 1.900, 0.357)
H14: at (2.683, 0.725, 0.749)
H15: at (0.653, -0.969, -1.966)
H16: at (1.524, -1.810, 0.290)
H17: at (-0.153, -1.711, 1.999)
H18: at (-1.585, 0.380, 1.941)
H19: at (-2.712, -1.830, 0.130)
H20: at (-2.312, 1.331, -0.291)
H21: at (-0.633, 1.227, -2.008)

C/N=N/CC(F)(F)F

Angles: C1–N2–N3 112°, N2–N3–C4 112°, N3–C4–C5 110°, C4–C5–F6 110°, C4–C5–F7 112°, C4–C5–F8 112°, F6–C5–F7 108°, F6–C5–F8 108°, F7–C5–F8 108°

C1: at (-1.257, -0.528, -2.091)
N2: at (-0.737, -0.799, -0.755)
N3: at (0.203, -0.050, -0.455)
C4: at (0.723, -0.343, 0.879)
C5: at (0.838, 0.938, 1.668)
F6: at (1.302, 0.678, 2.895)
F7: at (-0.347, 1.538, 1.803)
F8: at (1.669, 1.810, 1.099)
H9: at (-1.177, -1.446, -2.669)
H10: at (-2.314, -0.290, -1.990)
H11: at (-0.720, 0.285, -2.574)
H12: at (1.728, -0.750, 0.772)
H13: at (0.084, -1.041, 1.418)

CC/C=C/C=C/C(C)=O

Angles: C1–C2–C3 112°, C2–C3–C4 125°, C3–C4–C5 123°, C4–C5–C6 124°, C5–C6–C7 125°, C6–C7–C8 119°, C6–C7–O9 120°, C8–C7–O9 121°

C1: at (-3.706, 0.795, -0.423)
C2: at (-2.561, 0.479, -1.385)
C3: at (-1.228, 0.594, -0.723)
C4: at (-0.363, -0.420, -0.572)
C5: at (0.917, -0.282, 0.091)
C6: at (1.786, -1.296, 0.248)
C7: at (3.093, -1.181, 0.918)
C8: at (3.516, 0.155, 1.480)
O9: at (3.816, -2.156, 1.010)
H10: at (-3.710, 0.098, 0.413)
H11: at (-4.667, 0.729, -0.930)
H12: at (-3.607, 1.803, -0.020)
H13: at (-2.605, 1.170, -2.230)
H14: at (-2.679, -0.527, -1.790)
H15: at (-0.961, 1.568, -0.323)
H16: at (-0.616, -1.401, -0.962)
H17: at (1.163, 0.702, 0.473)
H18: at (1.555, -2.285, -0.129)
H19: at (4.496, 0.047, 1.934)
H20: at (3.558, 0.906, 0.692)
H21: at (2.803, 0.501, 2.228)

COC(CC(C)=O)(CC(=O)O)OC

Angles: C1–O2–C3 116°, O2–C3–C4 105°, O2–C3–C8 112°, O2–C3–O12 111°, C4–C3–C8 115°, C4–C3–O12 111°, C8–C3–O12 103°, C3–C4–C5 117°, C4–C5–C6 115°, C4–C5–O7 123°, C6–C5–O7 122°, C3–C8–C9 113°, C8–C9–O10 126°, C8–C9–O11 112°, O10–C9–O11 122°, C3–O12–C13 115°

C1: at (-1.158, -1.560, 2.144)
O2: at (-0.523, -0.376, 1.691)
C3: at (-0.009, -0.416, 0.385)
C4: at (0.536, 0.987, 0.136)
C5: at (-0.477, 2.051, -0.240)
C6: at (0.107, 3.265, -0.909)
O7: at (-1.663, 1.949, -0.018)
C8: at (-1.059, -0.883, -0.624)
C9: at (-0.597, -0.760, -2.048)
O10: at (-0.111, 0.223, -2.551)
O11: at (-0.824, -1.884, -2.752)
O12: at (1.014, -1.388, 0.270)
C13: at (2.135, -1.191, 1.115)
H14: at (-0.565, -2.444, 1.907)
H15: at (-2.157, -1.665, 1.718)
H16: at (-1.246, -1.462, 3.221)
H17: at (1.295, 0.948, -0.643)
H18: at (1.018, 1.326, 1.055)
H19: at (-0.632, 4.058, -0.953)
H20: at (1.001, 3.604, -0.388)
H21: at (0.403, 2.979, -1.920)
H22: at (-1.303, -1.921, -0.424)
H23: at (-1.946, -0.263, -0.507)
H24: at (-0.533, -1.699, -3.654)
H25: at (2.759, -0.365, 0.768)
H26: at (2.712, -2.110, 1.075)
H27: at (1.824, -1.001, 2.143)

Fc1ccc(CBC(F)(F)F)cc1

Angles: F1–C2–C3 119°, F1–C2–C13 119°, C3–C2–C13 122°, C2–C3–C4 118°, C3–C4–C5 121°, C4–C5–C6 120°, C4–C5–C12 119°, C6–C5–C12 121°, C5–C6–B7 88°, C6–B7–C8 121°, B7–C8–F9 108°, B7–C8–F10 115°, B7–C8–F11 114°, F9–C8–F10 106°, F9–C8–F11 107°, F10–C8–F11 106°, C5–C12–C13 121°, C2–C13–C12 119°

F1: at (-2.595, 0.713, 2.917)
C2: at (-1.694, 0.714, 1.927)
C3: at (-0.376, 1.011, 2.227)
C4: at (0.551, 1.012, 1.195)
C5: at (0.166, 0.739, -0.124)
C6: at (1.207, 0.717, -1.239)
B7: at (1.538, -0.733, -0.837)
C8: at (0.799, -1.980, -1.526)
F9: at (1.731, -2.711, -2.176)
F10: at (-0.130, -1.655, -2.449)
F11: at (0.194, -2.803, -0.655)
C12: at (-1.173, 0.419, -0.378)
C13: at (-2.112, 0.414, 0.643)
H14: at (-0.093, 1.231, 3.246)
H15: at (1.587, 1.239, 1.408)
H16: at (0.737, 0.857, -2.207)
H17: at (1.979, 1.457, -1.061)
H18: at (2.311, -1.004, 0.021)
H19: at (-1.480, 0.181, -1.386)
H20: at (-3.150, 0.182, 0.457)

S[C@@H](Br)CCc1cccs1

Angles: S1–C2–Br3 112°, S1–C2–C4 114°, Br3–C2–C4 110°, C2–C4–C5 114°, C4–C5–C6 113°, C5–C6–C7 128°, C5–C6–S10 121°, C7–C6–S10 111°, C6–C7–C8 113°, C7–C8–C9 112°, C8–C9–S10 111°, C6–S10–C9 92°

S1: at (-0.888, -2.049, -2.749)
C2: at (0.045, -1.287, -1.423)
Br3: at (1.667, -2.315, -0.987)
C4: at (0.409, 0.162, -1.688)
C5: at (1.037, 0.873, -0.487)
C6: at (0.165, 0.834, 0.730)
C7: at (0.299, 0.044, 1.838)
C8: at (-0.753, 0.219, 2.780)
C9: at (-1.674, 1.138, 2.367)
S10: at (-1.262, 1.793, 0.837)
H11: at (-0.024, -1.739, -3.724)
H12: at (-0.573, -1.380, -0.533)
H13: at (-0.516, 0.669, -1.970)
H14: at (1.085, 0.210, -2.543)
H15: at (1.990, 0.405, -0.239)
H16: at (1.247, 1.905, -0.771)
H17: at (1.125, -0.640, 1.966)
H18: at (-0.822, -0.310, 3.718)
H19: at (-2.561, 1.470, 2.878)